# Dissociation curves (calculated, gas phase, molecules kept rigid in the shapes that they have in contact, zero with the same shapes far apart, machine-learned potential, ±0.004 eV)

## CC#CC(C)=S and dimethyl ether, COC, S···C

| distance (Å) | energy (eV) |
| --- | --- |
| 3.25 | -0.098 |
| 3.45 | -0.173 |
| 3.65 | -0.190 |
| 3.85 | -0.180 |
| 4.05 | -0.158 |
| 4.35 | -0.123 |
| 4.65 | -0.092 |
| 5.15 | -0.056 |
| 5.65 | -0.034 |
| 6.65 | -0.015 |
| 7.65 | -0.008 |
| 9.65 | -0.003 |

## cyanide, [C-]#N and carbon dioxide, O=C=O, N···C

| distance (Å) | energy (eV) |
| --- | --- |
| 2.21 | -0.234 |
| 2.41 | -0.362 |
| 2.61 | -0.393 |
| 2.81 | -0.375 |
| 3.01 | -0.337 |
| 3.31 | -0.272 |
| 3.61 | -0.215 |
| 4.11 | -0.145 |
| 4.61 | -0.102 |
| 5.61 | -0.053 |
| 6.61 | -0.034 |
| 8.61 | -0.017 |

## NC(=O)C(Cl)Cl and formamide, NC=O, H···O

| distance (Å) | energy (eV) |
| --- | --- |
| 1.42 | -0.227 |
| 1.62 | -0.611 |
| 1.82 | -0.693 |
| 2.02 | -0.650 |
| 2.22 | -0.564 |
| 2.52 | -0.431 |
| 2.82 | -0.321 |
| 3.32 | -0.199 |
| 3.82 | -0.129 |
| 4.82 | -0.062 |
| 5.82 | -0.034 |
| 7.82 | -0.014 |

## N[C@@H]1CN1 and acetamide, CC(N)=O, N···H

| distance (Å) | energy (eV) |
| --- | --- |
| 1.64 | -0.197 |
| 1.84 | -0.369 |
| 2.04 | -0.408 |
| 2.24 | -0.385 |
| 2.44 | -0.339 |
| 2.74 | -0.260 |
| 3.04 | -0.192 |
| 3.54 | -0.113 |
| 4.04 | -0.065 |
| 5.04 | -0.023 |
| 6.04 | -0.009 |
| 8.04 | -0.001 |

## toluene, Cc1ccccc1 and nitromethane, C[N+](=O)[O-], C···N

| distance (Å) | energy (eV) |
| --- | --- |
| 2.77 | -0.117 |
| 2.97 | -0.234 |
| 3.17 | -0.261 |
| 3.37 | -0.246 |
| 3.57 | -0.216 |
| 3.87 | -0.167 |
| 4.17 | -0.126 |
| 4.67 | -0.078 |
| 5.17 | -0.049 |
| 6.17 | -0.022 |
| 7.17 | -0.012 |
| 9.17 | -0.004 |

## acetic acid, CC(=O)O and hydrogen peroxide, OO, O···H

| distance (Å) | energy (eV) |
| --- | --- |
| 1.38 | -0.079 |
| 1.58 | -0.493 |
| 1.78 | -0.578 |
| 1.98 | -0.534 |
| 2.18 | -0.448 |
| 2.48 | -0.320 |
| 2.78 | -0.220 |
| 3.28 | -0.119 |
| 3.78 | -0.067 |
| 4.78 | -0.025 |
| 5.78 | -0.010 |
| 7.78 | -0.003 |